## Conformers, computed (isolated molecules, atoms numbered as in the SMILES, hydrogens last, machine-learned potential, ±0.1 kcal/mol)

### O=C1OC[C@@H](c2ccc(C(F)(F)F)cc2)[C@H]1O

| conformer | shape | ΔE (kcal/mol) |
| --- | --- | --- |
| 1 | C4-C5-C6-C7 25°; C8-C9-C10-F11 3°; C5-C16-O17-H26 135°; hydrogen bond O17-H···O1 2.29 Å | 0.00 |
| 2 | C4-C5-C6-C7 -156°; C8-C9-C10-F11 154°; C5-C16-O17-H26 135°; hydrogen bond O17-H···O1 2.29 Å | 0.02 |
| 3 | C4-C5-C6-C7 53°; C8-C9-C10-F11 -151°; C5-C16-O17-H26 171° | 1.43 |

### O=C1OC[C@@H](c2ccc(C(F)(F)F)cc2)[C@@H]1[SiH3]

| conformer | shape | ΔE (kcal/mol) |
| --- | --- | --- |
| 1 | C4-C5-C6-C7 -120°; C8-C9-C10-F11 -28° | 0.00 |
| 2 | C4-C5-C6-C7 41°; C8-C9-C10-F11 -153° | 0.00 |